Computed electron affinities of radicals (isolated molecules, 298.15 K, machine-learned potential, ±0.5 kcal/mol):

radical: anion | electron affinity (kcal/mol)
- CCC1C[C](C#N)OC1=O: CCC1C[C-](C#N)OC1=O | 40.7
- CCC1C[C](C(=O)O)OC1=O: CCC1C[C-](C(=O)O)OC1=O | 41.6
- CC1C[C](c2ccccc2)C(=O)O1: CC1C[C-](c2ccccc2)C(=O)O1 | 46.8
- CC[C]1CC(C#N)OC1=O: CC[C-]1CC(C#N)OC1=O | 51.0
- CC[C]1CC(C(=O)O)OC1=O: CC[C-]1CC(C(=O)O)OC1=O | 52.6
- CCC1C[C](C(=O)OC)C(=O)O1: CCC1C[C-](C(=O)OC)C(=O)O1 | 61.0
- CCC1C[C](C#N)C(=O)O1: CCC1C[C-](C#N)C(=O)O1 | 64.3
- CCC1C[C](C(=O)O)C(=O)O1: CCC1C[C-](C(=O)O)C(=O)O1 | 69.9
- CCC1CC(C([O])=O)C(=O)O1: CCC1CC(C(=O)[O-])C(=O)O1 | 91.5
- CCC1CC(C([O])=O)OC1=O: CCC1CC(C(=O)[O-])OC1=O | 93.8